Calculated bond strengths (gas phase, 298.15 K, from a machine-learned potential, ±0.03 eV)

C=CCOC(=O)OCCc1ccccc1:

bond: radicals formed; bond dissociation enthalpy (eV)
C-O: [CH2]C=C (allyl radical) + [O]C(=O)OCCc1ccccc1; 3.219
C-C: [CH2]OC(=O)OCC=C + [CH2]c1ccccc1 (benzyl radical); 3.406
C-H: C=C[CH]OC(=O)OCCc1ccccc1 + [H] (hydrogen atom); 3.616
C-H: C=CCOC(=O)OC[CH]c1ccccc1 + [H] (hydrogen atom); 3.922
C-O: C=CCOC([O])=O + [CH2]Cc1ccccc1; 3.940
C-H: C=CCOC(=O)O[CH]Cc1ccccc1 + [H] (hydrogen atom); 4.294
C-C: [CH]=C (vinyl radical) + [CH2]OC(=O)OCCc1ccccc1; 4.331
C-O: C=CC[O] + O=[C]OCCc1ccccc1; 4.443
C-O: C=CCO[C]=O + [O]CCc1ccccc1; 4.448
C-C: [CH2]COC(=O)OCC=C + [c]1ccccc1 (phenyl radical); 4.519
C-H: C=[C]COC(=O)OCCc1ccccc1 + [H] (hydrogen atom); 4.760
C-H: [CH]=CCOC(=O)OCCc1ccccc1 + [H] (hydrogen atom); 4.827
C-H: C=CCOC(=O)OCCc1c[c]ccc1 + [H] (hydrogen atom); 4.883
C-H: C=CCOC(=O)OCCc1[c]cccc1 + [H] (hydrogen atom); 4.885
C-H: C=CCOC(=O)OCCc1cc[c]cc1 + [H] (hydrogen atom); 4.898

NC(=O)c1coc(S(N)(=O)=O)c1NCO:

C-N: [NH]c1c(C(N)=O)coc1S(N)(=O)=O + [CH2]O; 3.174
N-S: NC(=O)c1coc([S](=O)=O)c1NCO + [NH2] (amino radical); 3.368
C-S: NC(=O)c1co[c]c1NCO + N[S](=O)=O; 3.880
N-H: NC(=O)c1coc(S(N)(=O)=O)c1[N]CO + [H] (hydrogen atom); 4.011
C-O: [CH2]Nc1c(C(N)=O)coc1S(N)(=O)=O + [OH] (hydroxyl radical); 4.093
C-H: NC(=O)c1coc(S(N)(=O)=O)c1N[CH]O + [H] (hydrogen atom); 4.099
C-N: [NH2] (amino radical) + NS(=O)(=O)c1occ([C]=O)c1NCO; 4.345
N-H: [NH]S(=O)(=O)c1occ(C(N)=O)c1NCO + [H] (hydrogen atom); 4.429
O-H: NC(=O)c1coc(S(N)(=O)=O)c1NC[O] + [H] (hydrogen atom); 4.558
C-C: N[C]=O + NS(=O)(=O)c1oc[c]c1NCO; 4.730
N-H: [NH]C(=O)c1coc(S(N)(=O)=O)c1NCO + [H] (hydrogen atom); 4.844
C-N: NC(=O)c1[c]c(S(N)(=O)=O)oc1 + [NH]CO; 4.863
C-H: NC(=O)c1[c]oc(S(N)(=O)=O)c1NCO + [H] (hydrogen atom); 5.105

CSCC(=S)Oc1ccccc1:

C-S: C[S] + [CH2]C(=S)Oc1ccccc1; 2.684
C-O: CSCC([O])=S + [c]1ccccc1 (phenyl radical); 3.078
C-O: CSC[C]=S + [O]c1ccccc1 (phenoxy radical); 3.121
C-S: [CH3] (methyl radical) + [S]CC(=S)Oc1ccccc1; 3.259
C-H: CS[CH]C(=S)Oc1ccccc1 + [H] (hydrogen atom); 3.473
C-C: [CH2]SC + S=[C]Oc1ccccc1; 3.532
C-H: [CH2]SCC(=S)Oc1ccccc1 + [H] (hydrogen atom); 4.100
C-H: CSCC(=S)Oc1[c]cccc1 + [H] (hydrogen atom); 4.797
C-H: CSCC(=S)Oc1c[c]ccc1 + [H] (hydrogen atom); 4.899
C-H: CSCC(=S)Oc1cc[c]cc1 + [H] (hydrogen atom); 4.916

C=CN1CCNC1:

C-H: C=CN1[CH]NCC1 + [H] (hydrogen atom); 3.845
C-H: C=CN1[CH]CNC1 + [H] (hydrogen atom); 3.918
N-H: C=CN1CC[N]C1 + [H] (hydrogen atom); 4.012
C-N: [CH]=C (vinyl radical) + C1CNC[N]1; 4.047
C-H: C=CN1C[CH]NC1 + [H] (hydrogen atom); 4.078
C-H: C=[C]N1CCNC1 + [H] (hydrogen atom); 4.613
C-H: [CH]=CN1CCNC1 + [H] (hydrogen atom); 4.899

CSC1CN(SC)CCO1:

C-S: CSC1CN([S])CCO1 + [CH3] (methyl radical); 2.504
N-S: CSC1C[N]CCO1 + C[S]; 2.640
C-S: C[S] + CSN1C[CH]OCC1; 3.082
C-S: [CH3] (methyl radical) + CSN1CCOC([S])C1; 3.186
C-H: CS[C]1CN(SC)CCO1 + [H] (hydrogen atom); 3.996
C-H: CSC1[CH]N(SC)CCO1 + [H] (hydrogen atom); 4.027
C-H: CSC1CN(SC)[CH]CO1 + [H] (hydrogen atom); 4.043
C-H: [CH2]SN1CCOC(SC)C1 + [H] (hydrogen atom); 4.052
C-H: [CH2]SC1CN(SC)CCO1 + [H] (hydrogen atom); 4.086
C-H: CSC1CN(SC)C[CH]O1 + [H] (hydrogen atom); 4.296

NCC(C(=O)NCC(F)(F)F)C(F)(F)F:

C-C: [CH2]N + O=C([CH]C(F)(F)F)NCC(F)(F)F; 3.642
C-N: [NH2] (amino radical) + [CH2]C(C(=O)NCC(F)(F)F)C(F)(F)F; 3.855
C-C: NC[CH]C(F)(F)F + O=[C]NCC(F)(F)F; 3.869
C-C: [CH2]NC(=O)C(CN)C(F)(F)F + F[C](F)F; 3.993
C-C: NC[CH]C(=O)NCC(F)(F)F + F[C](F)F; 3.994
C-H: N[CH]C(C(=O)NCC(F)(F)F)C(F)(F)F + [H] (hydrogen atom); 4.022
C-H: NCC(C(=O)N[CH]C(F)(F)F)C(F)(F)F + [H] (hydrogen atom); 4.129
C-H: NC[C](C(=O)NCC(F)(F)F)C(F)(F)F + [H] (hydrogen atom); 4.253
C-N: [NH]C(=O)C(CN)C(F)(F)F + [CH2]C(F)(F)F; 4.299
C-N: NCC([C]=O)C(F)(F)F + [NH]CC(F)(F)F; 4.334
N-H: [NH]CC(C(=O)NCC(F)(F)F)C(F)(F)F + [H] (hydrogen atom); 4.418
N-H: NCC(C(=O)[N]CC(F)(F)F)C(F)(F)F + [H] (hydrogen atom); 4.829
C-F: NCC([C](F)F)C(=O)NCC(F)(F)F + [F] (fluorine atom); 5.468
C-F: NCC(C(=O)NC[C](F)F)C(F)(F)F + [F] (fluorine atom); 5.528

CN(C)c1nccc(OC(F)(F)F)n1:

C-N: [CH3] (methyl radical) + C[N]c1nccc(OC(F)(F)F)n1; 3.662
C-O: CN(C)c1nccc([O])n1 + F[C](F)F; 3.868
C-H: [CH2]N(C)c1nccc(OC(F)(F)F)n1 + [H] (hydrogen atom); 3.974
C-N: C[N]C + FC(F)(F)Oc1ccn[c]n1; 4.575
C-H: CN(C)c1n[c]cc(OC(F)(F)F)n1 + [H] (hydrogen atom); 4.641
C-O: CN(C)c1n[c]ccn1 + [O]C(F)(F)F; 4.770
C-H: CN(C)c1nc[c]c(OC(F)(F)F)n1 + [H] (hydrogen atom); 5.115
C-F: CN(C)c1nccc(O[C](F)F)n1 + [F] (fluorine atom); 5.490

O=C(O)c1cccc2ccc(O)cc12:

O-H: [O]c1ccc2cccc(C(=O)O)c2c1 + [H] (hydrogen atom); 3.807
C-C: O=[C]O + Oc1ccc2ccc[c]c2c1; 4.591
C-O: O=[C]c1cccc2ccc(O)cc12 + [OH] (hydroxyl radical); 4.660
O-H: [O]C(=O)c1cccc2ccc(O)cc12 + [H] (hydrogen atom); 4.707
C-O: O=C(O)c1cccc2cc[c]cc12 + [OH] (hydroxyl radical); 4.895
C-H: O=C(O)c1cc[c]c2ccc(O)cc12 + [H] (hydrogen atom); 4.897
C-H: O=C(O)c1cccc2ccc(O)[c]c12 + [H] (hydrogen atom); 4.899
C-H: O=C(O)c1[c]ccc2ccc(O)cc12 + [H] (hydrogen atom); 4.900
C-H: O=C(O)c1cccc2[c]cc(O)cc12 + [H] (hydrogen atom); 4.915
C-H: O=C(O)c1c[c]cc2ccc(O)cc12 + [H] (hydrogen atom); 4.924
C-H: O=C(O)c1cccc2c[c]c(O)cc12 + [H] (hydrogen atom); 4.980